Conformers of Cc1cccc(CC(N)=O)c1 (computed, gas phase, atoms numbered as in the SMILES, hydrogens last, ±0.1 kcal/mol)

conformer: shape | energy above the lowest (kcal/mol)
- 1: C5-C6-C7-C8 -90°; C6-C7-C8-N9 14°; C7-C8-N9-H20 -7° | 0.00
- 2: C5-C6-C7-C8 90°; C6-C7-C8-N9 6°; C7-C8-N9-H20 -4° | 0.01
- 3: C5-C6-C7-C8 -92°; C6-C7-C8-N9 4°; C7-C8-N9-H20 180° | 0.02
- 4: C5-C6-C7-C8 87°; C6-C7-C8-N9 -9°; C7-C8-N9-H20 179° | 0.03
- 5: C5-C6-C7-C8 92°; C6-C7-C8-N9 -4°; C7-C8-N9-H20 180° | 0.04